Isomers (computed, gas phase, 298.15 K, ±0.013 eV)

**C12H19N3O6S2**

isomer: relative enthalpy (eV)
CS[C@@]1(C)C[C@@H](S(N)(=O)=O)C[C@H]1C(=O)Oc1nnc(CCO)o1: 0.085
CS[C@@]1(C)C[C@H](S(N)(=O)=O)C[C@@H]1C(=O)Oc1nnc(CCO)o1: 0.068
CS[C@@]1(C)C[C@@H](S(N)(=O)=O)C[C@@H]1C(=O)Oc1nnc(CCO)o1: 0.067
CS[C@@]1(C)C[C@H](S(N)(=O)=O)C[C@H]1C(=O)Oc1nnc(CCO)o1: 0.000

**C6H11ClN2O2**

CO/C(CNC(C)=O)=N\CCl: 0.128
CO/C(CNC(C)=O)=N/CCl: 0.000

**C13H21N7O4**

CC(C)[C@@](C)(CO)[N@]1[C@@H]2N[C@H](CC(=O)c3nnn[nH]3)O[C@@]21C(N)=O: 0.141
CC(C)[C@@](C)(CO)[N@@]1[C@@H]2N[C@H](CC(=O)c3nnn[nH]3)O[C@@]21C(N)=O: 0.000

**C13H15NO3**

CC[C@@H]1CC[C@H](c2ccc([N+](=O)[O-])cc2)C1=O: 0.026
CC[C@@H]1CC[C@@H](c2ccc([N+](=O)[O-])cc2)C1=O: 0.000